Tautomers (calculated, gas phase, 298.15 K, ±1.7 kJ/mol):

| tautomer A | tautomer B | ΔH (A to B) (kJ/mol) | ΔG (A to B) (kJ/mol) |
| --- | --- | --- | --- |
| CCCNC(O)=CC#N | CCCNC(=O)CC#N | -63.8 | -65.6 |
| CCCN=C(O)CC#N | CCCNC(=O)CC#N | -66.7 | -68.8 |